**Computed vibrations (isolated molecules, harmonic)**

**C=CC[C@H]1C=C1[N+](=O)[O-], C6H7NO2**

Frequencies (harmonic, cm-1): 38, 48, 90, 104, 203, 256, 334, 405, 455, 515, 611, 676, 731, 770, 812, 853, 917, 943, 957, 992, 1020, 1031, 1072, 1151, 1256, 1283, 1315, 1327, 1379, 1409, 1462, 1489, 1582, 1697, 1789, 3032, 3077, 3106, 3140, 3148, 3237, 3304
Zero-point energy: 317 kJ/mol
Entropy at 298.15 K (vibrations below 60 cm^-1 counted as 60): 399.2 J/(mol K)
Rotational constants (GHz): 2.901, 1.031, 0.966

**C=CC[C@H]1C=C1c1ccc(C#N)cc1, C13H11N**

Frequencies (harmonic, cm-1): 35, 46, 61, 81, 96, 140, 176, 212, 272, 327, 398, 406, 409, 435, 474, 533, 553, 564, 588, 640, 656, 707, 755, 786, 853, 862, 897, 918, 936, 943, 981, 993, 996, 1022, 1025, 1039, 1073, 1125, 1141, 1178, 1200, 1219, 1240, 1270, 1305, 1310, 1328, 1335, 1403, 1437, 1458, 1485, 1538, 1600, 1653, 1692, 1794, 2278, 3018, 3057, 3078, 3136, 3145, 3194, 3198, 3212, 3213, 3233, 3278
Zero-point energy: 518 kJ/mol
Entropy at 298.15 K (vibrations below 60 cm^-1 counted as 60): 478.5 J/(mol K)
Rotational constants (GHz): 1.437, 0.353, 0.293